**Calculated electron affinities of radicals (isolated molecules, 298.15 K, from a machine-learned potential, ±0.5 kcal/mol)**

radical: anion | electron affinity (kcal/mol)
C=CC1[CH]C(=O)OC1: C=CC1[CH-]C(=O)OC1 | 45.0
CC#C[C]1CCOC1=O: CC#C[C-]1CCOC1=O | 42.5
CC#CC1[CH]C(=O)OC1: CC#CC1[CH-]C(=O)OC1 | 45.0